Geometry of C#CC(=C)CO/C=C/CC=C, C10H12O, computed (gas phase, Å, at the energy minimum)

Rotational constants (GHz): 2.385, 0.386, 0.341

23
C#CC(=C)CO/C=C/CC=C C10H12O
H -4.7208 1.8036 2.6499
H -2.2222 -2.9513 1.0134
C 3.2699 0.9447 -0.8631
H -1.7337 0.2541 -0.2870
H -3.7545 -2.5204 1.9775
C 0.4674 -1.1471 -0.6460
H 0.4384 0.9626 -0.5764
C -2.6063 -0.9049 1.2806
C 3.7917 2.1362 -1.1495
C -3.4485 0.1170 1.8225
H 3.4844 2.6840 -2.0311
H 2.5869 -0.7163 -2.0141
H 3.5898 0.4208 0.0311
C 2.2197 0.2602 -1.6886
H -0.7958 0.2252 1.2100
C -1.4067 -0.3867 0.5383
H 4.5378 2.5923 -0.5156
C 0.9426 0.0696 -0.9201
C -2.8776 -2.2051 1.4334
C -4.1177 1.0233 2.2569
O -0.6544 -1.4709 0.0460
H 0.9738 -2.0427 -0.9802
H 2.0359 0.8518 -2.5881